Isomers, computed (gas phase, 298.15 K):

C9H16F2 (±0.9 kJ/mol)

| isomer | ΔH relative to the lowest isomer listed (kJ/mol) |
| --- | --- |
| CC[C@@H]1CC[C@H](C(F)F)CC1 | 7 |
| CC[C@@H]1CC[C@@H](C(F)F)CC1 | 0 |

C7H9N5O (±1 kJ/mol)

| isomer | ΔH relative to the lowest isomer listed (kJ/mol) |
| --- | --- |
| C#CC[C@H](C/C=N\O)c1nnn[nH]1 | 0 |
| C#CC[C@H](C/C=N/O)c1nnn[nH]1 | 0 |

C11H13F3N2O3S (±1.3 kJ/mol)

| isomer | ΔH relative to the lowest isomer listed (kJ/mol) |
| --- | --- |
| OC[C@H](OC(F)(F)F)[C@]1(Oc2cccnn2)CCSC1 | 0 |
| OC[C@H](OC(F)(F)F)[C@@]1(Oc2cccnn2)CCSC1 | 0 |

C7H9F3O2 (±2 kJ/mol)

| isomer | ΔH relative to the lowest isomer listed (kJ/mol) |
| --- | --- |
| C=CO[C@H](/C=C/OC)C(F)(F)F | 110 |
| FC(F)(F)OCO/C=C\C1CC1 | 94 |
| C=C(C)CO/C=C\OC(F)(F)F | 85 |
| C=CO[C@H](C)/C=C\OC(F)(F)F | 66 |
| C=CO[C@H](/C=C/C)OC(F)(F)F | 56 |
| C=C(C)/C=C/OCOC(F)(F)F | 45 |
| CC(=O)C/C=C/OCC(F)(F)F | 13 |
| C=C(C)/C=C/[C@H](O)OC(F)(F)F | 0 |

C11H15N3O2 (±3 kJ/mol)

| isomer | ΔH relative to the lowest isomer listed (kJ/mol) |
| --- | --- |
| CO[C@H]1CC[C@@H](CC(=O)c2nccnn2)C1 | 277 |
| O=C(Oc1cncnn1)C1CCCCCC1 | 194 |
| CC(C)n1nc2ccc(OCCO)cc2n1 | 189 |
| O=C(NC1CCCC1)c1[nH]ccc1/C=N/O | 167 |
| O=C(Nc1cccnc1)[C@H]1NCCCCO1 | 106 |
| NC(=O)[C@H]1CCc2nnc(CCO)cc2C1 | 89 |
| CO/C(CC(N)=O)=N/Cc1ccc(N)cc1 | 66 |
| CC(=O)NCN(C=O)Cc1ccc(N)cc1 | 0 |

C15H22ClNOSSi (±1.3 kJ/mol)

| isomer | ΔH relative to the lowest isomer listed (kJ/mol) |
| --- | --- |
| C[Si](C)(C)c1ccc(/C=N/[C@H]2C[C@@H](Cl)SC[C@H]2O)cc1 | 11 |
| C[Si](C)(C)c1ccc(/C=N/[C@H]2C[C@@H](Cl)SC[C@@H]2O)cc1 | 7 |
| C[Si](C)(C)c1ccc(/C=N/[C@H]2C[C@H](Cl)SC[C@H]2O)cc1 | 3 |
| C[Si](C)(C)c1ccc(/C=N/[C@H]2C[C@H](Cl)SC[C@@H]2O)cc1 | 0 |